Bonds broken and formed, computed (gas phase, 298.15 K, bond dissociation enthalpies in kJ/mol, ±2 kJ/mol)

FCN1C=CNC=C1 + hydrogen sulfide, S → FCS + C1=CNC=CN1; broken C-N in FCN1C=CNC=C1 230.4, S-H in hydrogen sulfide, S 380.5; formed C-S in FCS 317.3, N-H in C1=CNC=CN1 261.4; ΔH 610.9 - 578.7 = 32.2 kJ/mol

C=CC1CCCC1CC + chlorine, ClCl → C=CC1CCCC1CCCl + hydrogen chloride, Cl; broken C-H in C=CC1CCCC1CC 423.6, Cl-Cl in chlorine, ClCl 242.0; formed C-Cl in C=CC1CCCC1CCCl 356.9, H-Cl in hydrogen chloride, Cl 431.1; ΔH 665.6 - 788.0 = -122.4 kJ/mol

NC=CC=CC1CC1 + hydrogen fluoride, F → FC=CC=CC1CC1 + ammonia, N; broken C-N in NC=CC=CC1CC1 433.0, F-H in hydrogen fluoride, F 570.3; formed C-F in FC=CC=CC1CC1 523.7, N-H in ammonia, N 448.6; ΔH 1003.3 - 972.3 = 31.0 kJ/mol